**Computed heats of reaction (isolated molecules, 298.15 K, machine-learned potential, ±4 kJ/mol)**

reaction	type	reaction enthalpy (kJ/mol)
COc1ccc(C(C=O)C=CC(F)(F)F)cc1 + Cl -> COc1ccc(C(C=O)C(Cl)CC(F)(F)F)cc1	addition of hydrogen chloride to the C=C bond	-64.7
COc1ccc(C(C=O)C=CC(F)(F)F)cc1 + C#N -> COc1ccc(C(C=CC(F)(F)F)C(O)C#N)cc1	addition of hydrogen cyanide to the carbonyl group	-56.3
COc1ccc(C(C=O)C=CC(F)(F)F)cc1 + CN -> CN=CC(C=CC(F)(F)F)c1ccc(OC)cc1 + O	imine formation with methylamine	-20.9
COc1ccc(C(C=O)C=CC(F)(F)F)cc1 + ClCl -> COc1ccc(C(Cl)(C=O)C=CC(F)(F)F)cc1 + Cl	chlorination of a saturated carbon	-114.3
COc1ccc(C(C=O)C=CC(F)(F)F)cc1 + ClCl -> COc1ccc(C(C=O)C=CC(F)(F)F)cc1Cl + Cl	chlorination of the aromatic ring	-110.9
COc1ccc(C(C=O)C=CC(F)(F)F)cc1 + O[N+](=O)[O-] -> COc1ccc(C(C=O)C=CC(F)(F)F)cc1[N+](=O)[O-] + O	nitration of the aromatic ring with nitric acid	-98.7
COc1ccc(C(C=O)C=CC(F)(F)F)cc1 + CO -> COc1ccc(C(C=CC(F)(F)F)C(O)OC)cc1	addition of methanol to the carbonyl group	-50.1
COc1ccc(C(C=O)C=CC(F)(F)F)cc1 + C -> CC=O + COc1ccc(CC=CC(F)(F)F)cc1	exchange of groups with methane	7.3
COc1ccc(C(C=O)C=CN(C)C)cc1 + ClCl -> COc1ccc(C(C=O)C=CN(C)CCl)cc1 + Cl	chlorination of a saturated carbon	-137.4
COc1ccc(C(C=O)C=CN(C)C)cc1 + O -> COc1ccc(C(C=O)C(O)CN(C)C)cc1	addition of water to the C=C bond	-33.3
COc1ccc(C(C=O)C=CN(C)C)cc1 + C=CC=C -> COc1ccc(C(C=O)C2CC=CCC2N(C)C)cc1	Diels-Alder reaction with 1,3-butadiene	-149.2
COc1ccc(C(C=O)C=CN(C)C)cc1 + C#N -> COc1ccc(C(C=CN(C)C)C(O)C#N)cc1	addition of hydrogen cyanide to the carbonyl group	-59.5
COc1ccc(C(C=O)C=CN(C)C)cc1 + CO -> COc1ccc(C(C=CN(C)C)C(O)OC)cc1	addition of methanol to the carbonyl group	-54.2
COc1ccc(C(C=O)C=CN(C)C)cc1 + O[N+](=O)[O-] -> COc1ccc(C(C=O)C=CN(C)C)cc1[N+](=O)[O-] + O	nitration of the aromatic ring with nitric acid	-100.4
COc1ccc(C(C=O)C=CN(C)C)cc1 + OO -> COc1ccc(C(C=CN(C)C)C(=O)O)cc1 + O	oxidation of the C(=O)-H group with hydrogen peroxide	-365.6
COc1ccc(C(C=O)C=CN(C)C)cc1 + Br -> COc1ccc(C(C=O)C(Br)CN(C)C)cc1	addition of hydrogen bromide to the C=C bond	-58.7
CP(C)C(C=O)C=CN + O -> CP(C)C(C=O)CC(N)O	addition of water to the C=C bond	-42.4
CP(C)C(C=O)C=CN + C -> C=CN + CC(C=O)P(C)C	exchange of groups with methane	26.4
CP(C)C(C=O)C=CN + Cl -> CP(C)C(C=O)C(Cl)CN	addition of hydrogen chloride to the C=C bond	-36.3
CP(C)C(C=O)C=CN + Br -> CP(C)C(C=O)C(Br)CN	addition of hydrogen bromide to the C=C bond	-40.8
CP(C)C(C=O)C=CN + Cl -> CP(C)C(C=O)CC(N)Cl	addition of hydrogen chloride to the C=C bond	-53.6
CP(C)C(C=O)C=CN + ClCl -> CP(C)C(Cl)(C=O)C=CN + Cl	chlorination of a saturated carbon	-115.5
CP(C)C(C=O)C=CN + C#N -> CP(C)C(C=CN)C(O)C#N	addition of hydrogen cyanide to the carbonyl group	-53.4